Enthalpies of isomers (computed, isolated molecules, 298.15 K, machine-learned potential, ±0.19 kcal/mol)

C6H6BrCl

isomer: enthalpy above the lowest of these (kcal/mol)
Cl[C@@H]1C=C[C@@H](Br)C=C1: 0.0
Cl[C@@H]1C=C[C@H](Br)C=C1: 0.5

C8H12N2O3S

CS(=O)(=O)[C@H]1CC[C@@H](O)c2nc[nH]c21: 0.0
CS(=O)(=O)[C@H]1CC[C@H](O)c2nc[nH]c21: 0.6

C7H10OS

C=C/C=C/C(=O)CSC: 0.0
C=C/C=C\C(=O)CSC: 1.8